**Calculated electron affinities of radicals (isolated molecules, 298.15 K, machine-learned potential, ±0.4 kcal/mol)**

{"radical": "N#C[CH]NCN", "anion": "N#C[CH-]NCN", "electron_affinity_kcal_per_mol": 26.7}
{"radical": "N#CC[N]CN", "anion": "N#CC[N-]CN", "electron_affinity_kcal_per_mol": 39.0}
{"radical": "N#CCNC[NH]", "anion": "N#CCNC[NH-]", "electron_affinity_kcal_per_mol": 34.6}
{"radical": "COC(CC(C)C)=N[CH]C(C)=O", "anion": "COC(CC(C)C)=N[CH-]C(C)=O", "electron_affinity_kcal_per_mol": 37.7}
{"radical": "[CH2]C(=O)CN=C(CC(C)C)OC", "anion": "[CH2-]C(=O)CN=C(CC(C)C)OC", "electron_affinity_kcal_per_mol": 46.9}
{"radical": "CC1CCN(CC[O])C1", "anion": "CC1CCN(CC[O-])C1", "electron_affinity_kcal_per_mol": 42.4}